## Isomers of C14H17NO (computed, isolated molecules, 298.15 K, ±0.7 kcal/mol)

isomer: enthalpy above the lowest of these (kcal/mol)
CC(C)(C)c1cc(Cc2ccccc2)no1: 30.0
COc1ccc2ccc(C(C)(C)C)nc2c1: 5.2
CC(C)(C)c1nc(Cc2ccccc2)co1: 6.6
CC(C)(C)c1coc(Cc2ccccc2)n1: 6.9
C#Cc1cc(NC(C)=O)cc(C(C)(C)C)c1: 28.1
CC(C)(C)c1ccc2ccc(CO)cc2n1: 0.0